Calculated reaction energies (gas phase, 298.15 K, from a machine-learned potential, ±3 kJ/mol)

reaction                                                      reaction enthalpy (kJ/mol)
C#CCC(=O)CC(O)CN ⇌ C#CCC(=O)C=CCN + O (water)                 51.5
C#CCC(=O)C(Cl)CCN ⇌ C#CCC(=O)C=CCN + Cl (hydrogen chloride)   50.9
C#CCC(O)(C#N)C=CCN ⇌ C#CCC(=O)C=CCN + C#N (hydrogen cyanide)  40.7
C#CCC(=O)C(O)CCN ⇌ C#CCC(=O)C=CCN + O (water)                 48.0